## Electron affinities of radicals, computed (isolated molecules, 298.15 K, machine-learned potential, ±0.5 kcal/mol)

| radical | anion | electron affinity (kcal/mol) |
| --- | --- | --- |
| CCCN(C)C(=O)[CH]OC(C)=O | CCCN(C)C(=O)[CH-]OC(C)=O | 38.6 |
| [CH2]C(=O)OCC(=O)N(C)CCC | [CH2-]C(=O)OCC(=O)N(C)CCC | 51.5 |